**Reaction enthalpies from bond strengths (calculated, gas phase, 298.15 K, bond dissociation enthalpies in kcal/mol, ±0.6 kcal/mol)**

N#CC(O)(CCN)c1ccc(F)cc1 + hydrogen chloride, Cl -> N#CC(O)(Cl)CCN + fluorobenzene, Fc1ccccc1; broken C-C in N#CC(O)(CCN)c1ccc(F)cc1 89.5, Cl-H in hydrogen chloride, Cl 103.0; formed C-Cl in N#CC(O)(Cl)CCN 69.3, C-H in fluorobenzene, Fc1ccccc1 113.7; ΔH 192.5 - 183.0 = 9.5 kcal/mol